## Calculated geometry (gas phase, Å, at the energy minimum)

27
C11H16
H 0.1775 3.0646 1.2759
H -0.4082 1.1913 -1.9246
H 1.8304 0.4291 1.0618
H -0.8863 -0.2478 -0.1466
C 0.1178 -1.5722 1.2733
C 0.9428 1.8512 -0.3564
C -2.3626 -4.9105 -0.7004
H 2.1279 1.0304 -1.9824
C -0.3145 2.0039 -1.2036
C 0.0001 -0.3712 0.4620
H -2.9090 -2.5884 1.4130
H -0.5466 -3.4083 2.0125
C -0.7770 -2.5656 1.3729
H 2.2312 2.7899 -1.8252
C 1.0455 3.0293 0.6178
C 0.9480 0.5759 0.4415
H 1.1019 3.9709 0.0695
C -2.1064 -2.6355 0.6726
H 1.0311 -1.6601 1.8512
H -1.2111 2.0198 -0.5832
C -2.2555 -3.8779 -0.0883
H -0.2731 2.9419 -1.7579
H -2.4598 -5.8179 -1.2421
H -2.2466 -1.7880 0.0045
H 3.0898 1.7479 -0.6865
C 2.1736 1.8530 -1.2689
H 1.9391 2.9443 1.2375

Structure: C#CC/C=C\C=C\C(C)(C)C

24
C10H14
C 1.3999 2.4930 2.7189
C 0.3039 2.0386 2.9296
H -0.1459 0.8878 -2.8833
C -0.8326 0.1958 1.0067
H 1.0543 -0.0085 -0.9034
H -1.2810 -1.8122 -1.7578
H 2.3647 2.8987 2.5425
C 0.4703 -0.0066 -2.9614
C 0.6012 -0.7059 -1.6091
C -1.0233 1.4813 3.1750
H -1.0168 0.9654 4.1385
C -0.7522 -1.1160 -1.1126
C -1.3654 -0.7237 0.0150
H 0.1495 0.6240 0.8498
H 1.6385 -2.4160 -0.7601
C 1.5079 -1.9302 -1.7261
H 1.4492 0.2801 -3.3455
H -2.4943 0.1171 2.2813
H -1.7369 2.3020 3.2826
H 1.0757 -2.6587 -2.4145
H -2.3531 -1.1208 0.2224
C -1.5093 0.5376 2.1094
H 0.0059 -0.6735 -3.6902
H 2.4898 -1.6494 -2.1078

Structure: C#CC/C=C/C=C\C(C)C

24
C10H14
H -0.3343 -1.5497 3.6946
H -0.1663 2.1295 -3.4438
C 0.0179 -1.3634 0.2855
H -2.5256 -2.2703 0.7508
H -1.2331 -0.3664 1.6928
C 0.5536 1.9221 -2.6484
H 0.9601 -0.7502 2.7912
H -1.3663 -3.4027 1.4477
C 0.2051 -0.3601 -0.5880
C 0.2110 -1.5395 2.7505
C -0.7446 -1.3342 1.5753
H -0.5506 2.9707 -1.0673
C 1.6451 2.8933 -2.7474
H 0.9453 0.9243 -2.8346
H -0.8377 1.2241 0.4700
H 0.7312 -2.4939 2.6531
C 2.5369 3.7012 -2.8101
H 0.4710 -2.3229 0.0509
H 3.3270 4.4071 -2.8699
C -0.1429 1.9993 -1.3177
C -0.2977 0.9963 -0.4397
H -2.3762 -2.4176 2.5064
H 0.7923 -0.5791 -1.4702
C -1.8213 -2.4181 1.5683

Structure: C#CC/C=C\C=C/C(C)C

24
C10H14
H 0.4318 -0.8183 0.3437
H -0.8162 1.2931 -1.4694
H -0.8418 -0.9739 6.0155
H 1.9337 -0.0633 -1.3150
C -0.3382 -0.1563 -0.0358
H -0.1709 -1.9591 1.9666
H 2.0561 2.3222 -0.6254
C -1.0259 -1.5396 3.8286
C 1.8991 2.0520 -1.6684
C -1.1613 -1.8799 2.4104
H 0.6778 -0.7114 -3.3668
C -0.0480 0.6243 -1.0855
C -2.0100 -0.8762 1.6792
H -3.0108 -0.7446 2.0710
C 1.1025 0.2858 -3.2618
C 1.2712 0.6642 -1.7913
H 2.0613 0.3100 -3.7798
H 1.2476 2.8036 -2.1176
C -0.9307 -1.2387 4.9917
H 0.4351 0.9914 -3.7598
H -1.6205 -2.8684 2.3344
C -1.6355 -0.1449 0.6199
H 2.8586 2.0893 -2.1843
H -2.3648 0.5388 0.1996

Structure: C#CC/C=C\C=C\C(C)C